Conformers (computed, gas phase, atoms numbered as in the SMILES, hydrogens last, ±0.1 kcal/mol)

O=S(=O)(CS[C@@H]1CC[C@@H]2CCCC[C@H]21)[C@]12NCCC[C@H]1CCCS2:

conformer,shape,ΔE (kcal/mol)
1,O1-S2-C4-S5 -166°; S2-C4-S5-C6 -60°; C4-S5-C6-C7 -63°; O1-S2-C15-N16 -167°; C8 on C9 equatorial; C6 on C14 equatorial; S2 on C15 equatorial; S24 on C15 axial; C21 on C20 equatorial; S2 on C15 axial; N16 on C15 equatorial; C19 on C20 axial,0.00
2,O1-S2-C4-S5 62°; S2-C4-S5-C6 -84°; C4-S5-C6-C7 99°; O1-S2-C15-N16 -41°; C8 on C9 equatorial; C6 on C14 equatorial; S2 on C15 equatorial; S24 on C15 axial; C21 on C20 equatorial; S2 on C15 axial; N16 on C15 equatorial; C19 on C20 axial,4.24
3,O1-S2-C4-S5 -55°; S2-C4-S5-C6 -107°; C4-S5-C6-C7 -65°; O1-S2-C15-N16 48°,4.54
4,O1-S2-C4-S5 -172°; S2-C4-S5-C6 -73°; C4-S5-C6-C7 -67°; O1-S2-C15-N16 -38°,5.49
5,O1-S2-C4-S5 72°; S2-C4-S5-C6 -80°; C4-S5-C6-C7 -101°; O1-S2-C15-N16 -41°,7.97

O=S(=O)(Cc1ccn(CNc2ccccn2)n1)Nc1nnn[nH]1:

conformer,shape,ΔE (kcal/mol)
1,O1-S2-C4-C5 -66°; S2-C4-C5-C6 90°; C7-N8-C9-N10 -91°; N8-C9-N10-C11 56°; C9-N10-C11-C12 69°; hydrogen bond N10-H···N20 2.17 Å; hydrogen bond N18-H···N16 1.80 Å; hydrogen bond N23-H···O3 2.24 Å,0.00
2,O1-S2-C4-C5 162°; S2-C4-C5-C6 -91°; C7-N8-C9-N10 102°; N8-C9-N10-C11 75°; C9-N10-C11-C12 61°; hydrogen bond N23-H···N16 1.85 Å,1.84
3,O1-S2-C4-C5 -180°; S2-C4-C5-C6 84°; C7-N8-C9-N10 -120°; N8-C9-N10-C11 63°; C9-N10-C11-C12 -152°; hydrogen bond N23-H···O3 2.27 Å,4.79
4,O1-S2-C4-C5 -69°; S2-C4-C5-C6 77°; C7-N8-C9-N10 -95°; N8-C9-N10-C11 161°; C9-N10-C11-C12 163°; hydrogen bond N10-H···N20 2.14 Å; hydrogen bond N23-H···O3 2.21 Å,4.86
5,O1-S2-C4-C5 66°; S2-C4-C5-C6 104°; C7-N8-C9-N10 -87°; N8-C9-N10-C11 67°; C9-N10-C11-C12 68°; hydrogen bond N18-H···N16 2.01 Å; hydrogen bond N23-H···O3 2.13 Å,5.93

O=S(=O)(Cc1ccnnc1C(F)(F)F)[C@@H]1CCC[C@@H]2OCC[C@@H]21:

conformer,shape,ΔE (kcal/mol)
1,O1-S2-C4-C5 -175°; S2-C4-C5-C6 62°; N9-C10-C11-F12 122°; O1-S2-C15-C16 172°; S2 on C15 equatorial; O20 on C19 equatorial; C22 on C23 axial,0.00
2,O1-S2-C4-C5 177°; S2-C4-C5-C6 -61°; N9-C10-C11-F12 122°; O1-S2-C15-C16 -52°; S2 on C15 equatorial; O20 on C19 equatorial; C22 on C23 axial,0.75
3,O1-S2-C4-C5 -61°; S2-C4-C5-C6 39°; N9-C10-C11-F12 5°; O1-S2-C15-C16 -69°; S2 on C15 equatorial; O20 on C19 equatorial; C22 on C23 axial,1.06
4,O1-S2-C4-C5 -39°; S2-C4-C5-C6 62°; N9-C10-C11-F12 4°; O1-S2-C15-C16 -44°; S2 on C15 equatorial; O20 on C19 equatorial; C22 on C23 axial,1.29
5,O1-S2-C4-C5 -50°; S2-C4-C5-C6 61°; N9-C10-C11-F12 121°; O1-S2-C15-C16 42°,1.57